# Reaction thermochemistry, computed (gas phase, 298.15 K, ±3 kJ/mol)

reaction: type | reaction enthalpy (kJ/mol) | Gibbs energy of reaction (kJ/mol) | log10 K
NCc1cc2cccc(CO)c2[nH]1 + ClCl -> NCc1cc2ccc(Cl)c(CO)c2[nH]1 + Cl: chlorination of the aromatic ring | -122 | -120 | 21.0
COC1(Cl)CCC(C)NC1 -> COC1=CCC(C)NC1 + Cl: loss of hydrogen chloride | 71 | 24 | -4.2
COC(=O)C(N)C(=O)NCC(F)(F)F + C -> CC(=O)NCC(F)(F)F + COC(=O)CN: exchange of groups with methane | 19 | 2 | -0.3
COc1ccnc(NO)n1 + O[N+](=O)[O-] -> COc1cc([N+](=O)[O-])nc(NO)n1 + O: nitration of the aromatic ring with nitric acid | -112 | -107 | 18.7
COc1nc(S(C)(=O)=O)nn1P(C)CC(C)(C)O + C -> CC(C)O + CCP(C)n1nc(S(C)(=O)=O)nc1OC: exchange of groups with methane | 28 | 13 | -2.3
C=CC(CC)SC=CBr + BrBr -> C=CC(CC)SC(Br)C(Br)Br: addition of bromine to the C=C bond | -93 | -42 | 7.4
CC(=O)c1cccc(Cc2ccccc2)c1 + ClCl -> CC(=O)c1cccc(C(Cl)c2ccccc2)c1 + Cl: chlorination of a saturated carbon | -117 | -113 | 19.9
CC(=O)Oc1ccccc1CO + C -> CC + O=COc1ccccc1CO: exchange of groups with methane | 44 | 44 | -7.7